# Computed tautomeric equilibria (isolated molecules, 298.15 K, ±0.02 eV)

tautomer A: tautomer B, ΔH (A to B) (eV), ΔG (A to B) (eV), B at equilibrium (%)
C#CC1=C(O)CCC(CO)C1: C#CC1CC(CO)CCC1=O, -0.048, -0.051, 88
C#CC1CC(CO)CC=C1O: C#CC1CC(CO)CCC1=O, -0.394, -0.397, >99
C=C(O)OC1CCOCC1: CC(=O)OC1CCOCC1, -1.150, -1.180, >99
OC(=NCCl)OCF: O=C(NCCl)OCF, -0.856, -0.874, >99
C=C(O)C1CCCC1=CO: CC(=O)C1CCCC1C=O, -0.784, -0.840, >99
CC(O)=C1CCCC1=CO: CC(=O)C1CCCC1C=O, -0.607, -0.650, >99
C=C(O)C1CCCC1C=O: CC(=O)C1CCCC1C=O, -0.474, -0.531, >99
CC(O)=C1CCCC1C=O: CC(=O)C1CCCC1C=O, -0.302, -0.352, >99
CC(C)C1=C(O)CCC(C=O)C1: CC(C)C1CC(C=O)CCC1=O, -0.386, -0.361, >99
CC(C)C1CC(C=O)CC=C1O: CC(C)C1CC(C=O)CCC1=O, -0.416, -0.402, >99
CC(C)C1CC(=CO)CCC1=O: CC(C)C1CC(C=O)CCC1=O, -0.323, -0.314, >99
CC(C)C1CC(=CO)CC=C1O: CC(C)C1CC(C=O)CCC1=O, -0.756, -0.748, >99
C[Si](C)(C)C=C=CC(=N)O: C[Si](C)(C)C=C=CC(N)=O, -0.525, -0.538, >99